## Conformers (calculated, gas phase, atoms numbered as in the SMILES, hydrogens last, from a machine-learned potential, ±0.4 kJ/mol)

### COC(=O)C[P@](C)[C@H]1NC[C@H](Cl)[C@@](O)(C=O)[C@H](P(C)C)CN1

conformer: shape, energy above the lowest (kJ/mol)
- 1: C1-O2-C3-O4 0°; O2-C3-C5-P6 99°; C3-C5-P6-C7 55°; C5-P6-C8-N9 173°; C11-C13-O14-H36 113°; hydrogen bond O14-H···O16 1.96 Å, 0.00
- 2: C1-O2-C3-O4 0°; O2-C3-C5-P6 116°; C3-C5-P6-C7 -175°; C5-P6-C8-N9 60°; C11-C13-O14-H36 121°; hydrogen bond O14-H···O16 1.95 Å, 4.78
- 3: C1-O2-C3-O4 -1°; O2-C3-C5-P6 -100°; C3-C5-P6-C7 -74°; C5-P6-C8-N9 -72°; C11-C13-O14-H36 116°; hydrogen bond O14-H···O16 2.01 Å, 8.87
- 4: C1-O2-C3-O4 1°; O2-C3-C5-P6 103°; C3-C5-P6-C7 -62°; C5-P6-C8-N9 176°; C11-C13-O14-H36 47°, 10.05
- 5: C1-O2-C3-O4 -3°; O2-C3-C5-P6 -136°; C3-C5-P6-C7 152°; C5-P6-C8-N9 -97°; C11-C13-O14-H36 98°; hydrogen bond N9-H···O4 2.25 Å; hydrogen bond O14-H···O16 1.99 Å, 15.62

### COC(=O)C[P@](C)[C@H]1NC[C@@H](P(C)C)[C@@](O)(C=O)[C@H](Cl)CN1

- 1: C1-O2-C3-O4 2°; O2-C3-C5-P6 86°; C3-C5-P6-C7 -178°; C5-P6-C8-N9 167°; C10-C11-P12-C13 -164°; hydrogen bond O16-H···O18 2.09 Å; hydrogen bond N22-H···O4 2.15 Å, 0.00
- 2: C1-O2-C3-O4 2°; O2-C3-C5-P6 -129°; C3-C5-P6-C7 167°; C5-P6-C8-N9 157°; C10-C11-P12-C13 -68°; hydrogen bond O16-H···O18 2.10 Å, 2.74
- 3: C1-O2-C3-O4 -1°; O2-C3-C5-P6 -99°; C3-C5-P6-C7 -78°; C5-P6-C8-N9 169°; C10-C11-P12-C13 -33°, 11.82
- 4: C1-O2-C3-O4 -1°; O2-C3-C5-P6 147°; C3-C5-P6-C7 -64°; C5-P6-C8-N9 168°; C10-C11-P12-C13 -172°; hydrogen bond O16-H···O18 1.95 Å, 15.60
- 5: C1-O2-C3-O4 0°; O2-C3-C5-P6 -61°; C3-C5-P6-C7 70°; C5-P6-C8-N9 -59°; C10-C11-P12-C13 -53°; hydrogen bond O16-H···O18 1.95 Å, 17.37

### COC(=O)C[P@](C)c1cc(S)ccc1F

- 1: C1-O2-C3-O4 2°; O2-C3-C5-P6 94°; C3-C5-P6-C7 51°; C5-P6-C8-C9 -108°; C9-C10-S11-H25 -10°, 0.00
- 2: C1-O2-C3-O4 -2°; O2-C3-C5-P6 -87°; C3-C5-P6-C7 63°; C5-P6-C8-C9 -109°; C9-C10-S11-H25 25°, 2.15
- 3: C1-O2-C3-O4 -1°; O2-C3-C5-P6 -104°; C3-C5-P6-C7 -81°; C5-P6-C8-C9 -131°; C9-C10-S11-H25 -11°, 2.44
- 4: C1-O2-C3-O4 -3°; O2-C3-C5-P6 -99°; C3-C5-P6-C7 166°; C5-P6-C8-C9 -124°; C9-C10-S11-H25 3°, 2.56
- 5: C1-O2-C3-O4 1°; O2-C3-C5-P6 -139°; C3-C5-P6-C7 -82°; C5-P6-C8-C9 -131°; C9-C10-S11-H25 -8°, 3.85

### COC(=O)C[P@](C)c1nccs1

- 1: C1-O2-C3-O4 4°; O2-C3-C5-P6 94°; C3-C5-P6-C7 54°; C5-P6-C8-N9 90°, 0.00
- 2: C1-O2-C3-O4 -4°; O2-C3-C5-P6 -83°; C3-C5-P6-C7 66°; C5-P6-C8-N9 84°, 3.43
- 3: C1-O2-C3-O4 -1°; O2-C3-C5-P6 -101°; C3-C5-P6-C7 36°; C5-P6-C8-N9 -67°, 4.94
- 4: C1-O2-C3-O4 -1°; O2-C3-C5-P6 -101°; C3-C5-P6-C7 -78°; C5-P6-C8-N9 49°, 5.66
- 5: C1-O2-C3-O4 -1°; O2-C3-C5-P6 166°; C3-C5-P6-C7 174°; C5-P6-C8-N9 46°, 8.18

### COC(=O)C[P@](C)c1nnon1

- 1: C1-O2-C3-O4 1°; O2-C3-C5-P6 86°; C3-C5-P6-C7 42°; C5-P6-C8-N9 -67°, 0.00
- 2: C1-O2-C3-O4 1°; O2-C3-C5-P6 -169°; C3-C5-P6-C7 -75°; C5-P6-C8-N9 165°, 6.81
- 3: C1-O2-C3-O4 -1°; O2-C3-C5-P6 -107°; C3-C5-P6-C7 -81°; C5-P6-C8-N9 -60°, 6.96
- 4: C1-O2-C3-O4 -1°; O2-C3-C5-P6 -102°; C3-C5-P6-C7 -78°; C5-P6-C8-N9 164°, 7.33
- 5: C1-O2-C3-O4 1°; O2-C3-C5-P6 172°; C3-C5-P6-C7 56°; C5-P6-C8-N9 -42°, 7.73

### COC(=O)C[P@](CC(F)F)[C@H]1C[C@H](OC)C[C@@H]([C@H](O)N(C)C)C1

- 1: C1-O2-C3-O4 -2°; O2-C3-C5-P6 -117°; C3-C5-P6-C7 -169°; C5-P6-C7-C8 -45°; P6-C7-C8-F9 -52°; P6 on C11 equatorial; O14 on C13 axial; C18 on C17 equatorial, 0.00
- 2: C1-O2-C3-O4 1°; O2-C3-C5-P6 176°; C3-C5-P6-C7 -71°; C5-P6-C7-C8 -29°; P6-C7-C8-F9 72°; P6 on C11 equatorial; O14 on C13 axial; C18 on C17 equatorial, 0.44
- 3: C1-O2-C3-O4 -2°; O2-C3-C5-P6 -90°; C3-C5-P6-C7 13°; C5-P6-C7-C8 -171°; P6-C7-C8-F9 -176°; P6 on C11 equatorial; O14 on C13 axial; C18 on C17 equatorial, 2.85
- 4: C1-O2-C3-O4 0°; O2-C3-C5-P6 -96°; C3-C5-P6-C7 51°; C5-P6-C7-C8 132°; P6-C7-C8-F9 -60°, 6.34
- 5: C1-O2-C3-O4 1°; O2-C3-C5-P6 101°; C3-C5-P6-C7 -172°; C5-P6-C7-C8 -62°; P6-C7-C8-F9 66°; P6 on C11 equatorial; O14 on C13 axial; C18 on C17 equatorial, 6.82